Conformers of CC[C@H](CN)CCF (calculated, gas phase, atoms numbered as in the SMILES, hydrogens last, ±0.004 eV)

conformer: shape, energy above the lowest (eV)
1: C1-C2-C3-C4 -176°; C2-C3-C4-N5 180°; C3-C4-N5-H17 -162°; C2-C3-C6-C7 63°; C3-C6-C7-F8 72°, 0.000
2: C1-C2-C3-C4 64°; C2-C3-C4-N5 58°; C3-C4-N5-H17 -63°; C2-C3-C6-C7 -56°; C3-C6-C7-F8 -58°, 0.019
3: C1-C2-C3-C4 -175°; C2-C3-C4-N5 161°; C3-C4-N5-H17 -69°; C2-C3-C6-C7 -179°; C3-C6-C7-F8 170°, 0.033
4: C1-C2-C3-C4 64°; C2-C3-C4-N5 57°; C3-C4-N5-H17 -75°; C2-C3-C6-C7 -57°; C3-C6-C7-F8 -173°, 0.035
5: C1-C2-C3-C4 64°; C2-C3-C4-N5 168°; C3-C4-N5-H17 -63°; C2-C3-C6-C7 -155°; C3-C6-C7-F8 59°, 0.036